**Geometry, calculated (isolated molecules, Å, at the energy minimum)**

**O=C(OC[C@H](O)[C@H]1NCC[C@H]2CNCNC[C@H]21)C1CCCCCC1, C18H33N3O3**

Rotational constants (GHz): 0.341, 0.178, 0.131

57
O=C(OC[C@H](O)[C@H]1NCC[C@H]2CNCNC[C@H]21)C1CCCCCC1 C18H33N3O3
C -0.804 -1.775 -0.325
H -0.127 2.729 3.226
C -0.238 3.517 1.266
C 1.614 -1.608 1.620
H -1.325 3.568 1.354
C -2.443 0.797 -0.997
H -2.921 -1.114 -3.448
C 0.619 -1.262 -0.608
C 2.586 3.524 1.786
C 2.654 3.518 0.246
H 1.114 -3.933 0.755
C 1.815 2.340 2.366
H -0.172 -2.028 2.550
C -1.577 -3.914 -2.194
H -1.836 -3.420 0.542
C 1.528 2.767 -0.462
C -0.878 2.550 -1.007
H 0.654 0.040 0.929
H -3.004 0.318 -0.196
H -0.185 -4.414 1.817
O -1.347 1.464 -0.343
N 1.268 -0.676 0.559
H -0.748 -5.232 -0.695
H 1.552 1.717 -0.166
H 2.146 4.455 2.145
H 2.434 -2.232 1.256
O -1.238 2.836 -2.120
C -1.796 -1.623 -1.484
H 0.401 -4.109 -1.397
H 0.598 -0.495 -1.383
C -0.832 -3.242 0.138
H 2.694 4.546 -0.125
C -0.629 -4.201 -1.037
H 1.716 2.788 -1.537
H -1.347 -4.546 -3.051
H 2.163 1.429 1.875
H 3.589 3.047 -0.061
H 2.073 2.232 3.420
H 1.993 -1.012 2.449
H 1.261 -2.064 -0.982
H -0.167 1.498 2.000
H -2.606 -4.131 -1.897
N 0.612 -2.520 2.143
N -1.536 -2.516 -2.617
H -3.064 1.535 -1.495
H -2.780 -1.924 -1.100
C 0.277 2.464 2.247
H 0.098 4.333 -0.686
C 0.199 -3.574 1.234
H 3.604 3.509 2.177
H -1.079 0.153 -2.511
H 0.129 4.494 1.583
C -1.998 -0.216 -2.041
O -3.040 -0.267 -2.998
H -0.618 -2.309 -2.999
H -1.188 -1.158 0.494
C 0.132 3.349 -0.216

**O=C(OC[C@H](O)[C@H]1NCC[C@@H]2CNCNC[C@H]21)C1CCCCCC1, C18H33N3O3**

Rotational constants (GHz): 0.447, 0.109, 0.096

57
O=C(OC[C@H](O)[C@H]1NCC[C@@H]2CNCNC[C@H]21)C1CCCCCC1 C18H33N3O3
H -3.076 1.498 -4.090
O 1.236 -0.623 1.245
C 1.225 -1.933 -4.103
H 0.709 -0.466 -1.139
H -0.742 1.389 3.764
H 0.580 2.010 2.811
H 1.601 -2.234 -2.158
C -1.179 -2.286 -4.559
C -2.002 -0.187 -1.475
C -3.247 0.729 -3.336
C 2.207 2.933 4.624
N 1.458 -1.439 -2.766
H 2.124 -2.462 -4.417
H 0.333 -3.622 -4.834
H -4.293 0.799 -3.035
H -2.306 -1.484 0.978
N 0.108 -2.868 -4.202
H 2.528 -0.346 4.867
C 0.869 -0.001 3.557
H -0.924 -0.186 -4.267
N -2.398 1.040 -2.176
C 0.345 1.439 3.714
H 0.319 -0.628 4.263
C -1.343 -1.013 0.795
H 1.104 -1.069 -4.767
H -2.928 -0.752 -1.328
C 3.274 0.958 3.343
H -3.548 -1.419 -3.403
H 3.710 1.578 5.341
C -1.543 0.208 -0.072
H 2.423 3.620 5.444
C -2.960 -0.659 -3.921
H -3.267 -0.690 -4.969
H -1.093 -2.084 -1.959
C -1.480 -1.002 -3.791
H 2.671 -1.109 3.300
C 0.433 -0.582 -2.185
H 2.043 3.554 3.738
H -2.871 1.560 -0.191
C 0.480 -0.468 2.176
H -1.955 -3.023 -4.332
C 0.904 2.192 4.922
O -2.541 1.008 0.532
C -1.031 -1.049 -2.311
C 3.431 2.054 4.396
C 2.369 -0.188 3.798
H -0.604 0.768 -0.128
H 2.914 1.374 2.399
H 4.263 0.547 3.132
H -1.559 1.511 -2.494
H 1.039 1.509 5.766
H -1.256 -2.056 -5.631
H 4.268 2.699 4.121
O -0.846 -0.664 2.092
H -0.659 -1.719 0.328
H 0.163 2.927 5.240
H 0.519 0.409 -2.648